# Conformers (computed, gas phase, atoms numbered as in the SMILES, hydrogens last, machine-learned potential, ±0.4 kJ/mol)

## C#CCC(=O)CP(C)C

conformer	shape	relative energy (kJ/mol)
1	C2-C3-C4-O5 -126°; C3-C4-C6-P7 82°; C4-C6-P7-C8 76°	0.0
2	C2-C3-C4-O5 -126°; C3-C4-C6-P7 102°; C4-C6-P7-C8 60°	2.0
3	C2-C3-C4-O5 17°; C3-C4-C6-P7 100°; C4-C6-P7-C8 59°	4.4
4	C2-C3-C4-O5 6°; C3-C4-C6-P7 84°; C4-C6-P7-C8 175°	4.4

## C=C[C@@H](C)CCC1CC1

conformer	shape	relative energy (kJ/mol)
1	C1-C2-C3-C4 119°; C2-C3-C5-C6 63°; C3-C5-C6-C7 178°; C5-C6-C7-C8 154°	0.0
2	C1-C2-C3-C4 117°; C2-C3-C5-C6 63°; C3-C5-C6-C7 178°; C5-C6-C7-C8 -154°	0.4
3	C1-C2-C3-C4 118°; C2-C3-C5-C6 61°; C3-C5-C6-C7 62°; C5-C6-C7-C8 148°	0.7
4	C1-C2-C3-C4 113°; C2-C3-C5-C6 66°; C3-C5-C6-C7 66°; C5-C6-C7-C8 -94°	0.8
5	C1-C2-C3-C4 120°; C2-C3-C5-C6 175°; C3-C5-C6-C7 -175°; C5-C6-C7-C8 -84°	2.8

## CC(=O)c1ccc(O)[nH]1

conformer	shape	relative energy (kJ/mol)
1	C1-C2-C4-C5 0°; C6-C7-O8-H15 -1°	0.0
2	C1-C2-C4-C5 0°; C6-C7-O8-H15 178°	9.6
3	C1-C2-C4-C5 180°; C6-C7-O8-H15 1°	18.6
4	C1-C2-C4-C5 -180°; C6-C7-O8-H15 -178°	32.7

## CCO/C(=N/O)[C@@H](C)S[C@@H]1[C@@H](SC)[C@H]1[N+](=O)[O-]

conformer	shape	relative energy (kJ/mol)
1	C1-C2-O3-C4 179°; C2-O3-C4-N5 2°; C4-N5-O6-H23 176°; O3-C4-C7-C8 -45°; C4-C7-S9-C10 58°	0.0
2	C1-C2-O3-C4 -174°; C2-O3-C4-N5 -3°; C4-N5-O6-H23 -178°; O3-C4-C7-C8 -29°; C4-C7-S9-C10 -62°	2.1
3	C1-C2-O3-C4 -80°; C2-O3-C4-N5 -2°; C4-N5-O6-H23 -178°; O3-C4-C7-C8 -32°; C4-C7-S9-C10 -60°	3.3
4	C1-C2-O3-C4 77°; C2-O3-C4-N5 6°; C4-N5-O6-H23 179°; O3-C4-C7-C8 -49°; C4-C7-S9-C10 46°	4.8
5	C1-C2-O3-C4 179°; C2-O3-C4-N5 0°; C4-N5-O6-H23 -179°; O3-C4-C7-C8 124°; C4-C7-S9-C10 43°	12.2